Electron affinities of radicals (computed, gas phase, 298.15 K, machine-learned potential, ±3 kJ/mol)

radical	anion	electron affinity (kJ/mol)
[C]#CCNC(=O)C(COC(C)=O)C(C)C	[C-]#CCNC(=O)C(COC(C)=O)C(C)C	345.4
C#CC[N]C(=O)C(COC(C)=O)C(C)C	C#CC[N-]C(=O)C(COC(C)=O)C(C)C	311.3
C#CCNC(=O)C(COC([CH2])=O)C(C)C	C#CCNC(=O)C(COC([CH2-])=O)C(C)C	232.7